One bond to hydrogen stretched or pressed, calculated positions (Å) and forces (eV/Å, ±0.009). Atoms in the order of the SMILES, hydrogens last

molecule                 bond    relaxed length (Å)  length (Å)  force on H, away from its neighbour (eV/Å)  energy above the relaxed shape (eV)
CC(=O)/C=C/C(=O)OCN(C)C  C1–H15  1.10                1.21        -2.64                                       0.16
C=C/C=C(/CC(C)=O)C1CC1   C2–H14  1.07                1.19        -2.78                                       0.17
CCCC(N)N                 C1–H7   1.09                1.00        3.62                                        0.14

CC(=O)/C=C/C(=O)OCN(C)C

25
positions, forces
C 0.39 4.36 0.47 0.97 -0.84 1.98
C -0.72 3.45 0.02 0.02 -0.06 0.09
O -1.87 3.85 -0.08 0.02 0.03 0.00
C -0.42 2.04 -0.30 0.02 -0.01 -0.02
C 0.79 1.49 -0.20 0.00 0.00 0.00
C 1.09 0.07 -0.52 -0.03 0.00 -0.02
O 2.20 -0.40 -0.41 0.03 -0.01 0.01
O 0.01 -0.60 -0.94 0.01 -0.02 0.01
C 0.19 -2.04 -1.24 -0.04 0.02 -0.02
N -0.23 -2.88 -0.19 0.01 0.00 0.02
C 0.60 -2.82 1.00 0.00 0.00 0.00
C -1.64 -2.75 0.13 0.00 -0.01 -0.04
H 1.17 4.41 -0.28 0.06 -0.04 0.07
H -0.01 5.35 0.65 0.03 -0.01 0.09
H 0.89 3.93 1.48 -1.10 0.93 -2.21
H -1.27 1.45 -0.64 -0.01 0.00 0.00
H 1.65 2.05 0.14 0.00 0.01 0.00
H -0.43 -2.19 -2.11 0.00 0.00 0.00
H 1.24 -2.19 -1.46 0.02 0.00 0.00
H 0.33 -3.63 1.66 0.00 0.00 0.00
H 1.65 -2.91 0.72 -0.01 0.00 0.00
H 0.48 -1.87 1.55 0.00 0.00 0.00
H -2.23 -2.83 -0.78 0.01 0.00 0.02
H -1.93 -3.56 0.80 0.00 -0.01 0.01
H -1.88 -1.80 0.62 -0.01 0.01 0.01

C=C/C=C(/CC(C)=O)C1CC1

25
positions, forces
C 1.99 1.13 -3.21 0.09 -0.08 -0.01
C 1.60 0.42 -2.14 1.29 -2.06 0.69
C 0.46 0.80 -1.32 0.08 -0.16 0.04
C 0.00 0.13 -0.25 -0.01 0.01 0.01
C -1.13 0.69 0.56 -0.01 0.02 -0.02
C -0.74 1.07 1.98 -0.02 -0.01 0.00
C -1.88 1.51 2.87 0.00 0.00 0.00
O 0.40 1.04 2.37 0.02 0.00 0.01
C 0.57 -1.16 0.24 0.00 0.00 -0.04
C -0.32 -2.36 0.35 0.00 -0.02 0.02
C 0.77 -2.33 -0.68 -0.03 0.00 0.02
H 1.46 2.03 -3.51 -0.02 0.00 0.02
H 2.84 0.84 -3.80 0.00 0.01 -0.01
H 2.21 -0.55 -1.83 -1.42 2.28 -0.73
H -0.03 1.73 -1.59 0.00 0.03 -0.02
H -1.55 1.58 0.09 0.00 -0.02 0.01
H -1.95 -0.03 0.64 0.01 0.01 0.00
H -1.49 1.84 3.83 -0.01 0.00 -0.01
H -2.57 0.68 3.02 0.01 0.00 0.00
H -2.44 2.32 2.40 0.00 0.00 0.00
H 1.30 -1.05 1.04 0.01 0.00 0.02
H -0.20 -3.01 1.21 0.00 0.00 0.00
H -1.34 -2.27 -0.01 0.00 0.00 0.00
H 0.47 -2.20 -1.71 0.00 0.00 0.00
H 1.64 -2.95 -0.53 0.00 0.00 0.00

CCCC(N)N

18
positions, forces
C -1.02 1.95 -1.42 -0.80 -2.46 -2.19
C -0.98 0.59 -0.74 -0.04 -0.08 -0.06
C 0.39 0.28 -0.15 0.00 0.02 -0.02
C 0.46 -1.08 0.53 -0.01 0.01 0.00
N -0.42 -1.11 1.68 0.01 -0.02 0.04
N 1.85 -1.32 0.92 -0.02 -0.03 0.03
H -0.79 2.68 -0.77 0.85 2.63 2.34
H -0.31 2.00 -2.24 -0.01 -0.05 -0.06
H -2.01 2.17 -1.82 0.00 -0.05 -0.05
H -1.72 0.55 0.06 0.00 0.00 -0.01
H -1.25 -0.19 -1.45 0.00 0.00 0.03
H 0.67 1.04 0.58 0.01 0.00 0.00
H 1.14 0.32 -0.94 0.00 0.00 0.01
H 0.08 -1.84 -0.17 0.01 0.01 0.01
H -0.02 -0.53 2.41 -0.01 -0.01 -0.02
H -0.49 -2.04 2.05 0.00 0.03 -0.01
H 1.95 -2.26 1.29 0.00 0.02 -0.01
H 2.47 -1.26 0.12 0.01 0.00 -0.02